## Reaction energies (computed, gas phase, 298.15 K, ±5 kJ/mol)

reaction	type	heat of reaction (kJ/mol)
O=C(Nc1cccc2nncnc12)C1CC2NCCC21 + [H][H] (hydrogen) -> CC1NCCC1CC(=O)Nc1cccc2nncnc12	opening of the four-membered ring with hydrogen	-130
O=C(Nc1cccc2nncnc12)C1CC2NCCC21 + O (water) -> Nc1cccc2nncnc12 + O=C(O)C1CC2NCCC21	hydrolysis of the C(=O)-N bond	16
O=C(Nc1cccc2nncnc12)C1CC2NCCC21 + ClCl (chlorine) -> O=C(Nc1cccc2nncnc12)C1C(Cl)C2NCCC21 + Cl (hydrogen chloride)	chlorination of a saturated carbon	-122
O=C(Nc1cccc2nncnc12)C1CC2NCCC21 + [H][H] (hydrogen) -> O=C(CCC1CCCN1)Nc1cccc2nncnc12	opening of the four-membered ring with hydrogen	-125
O=C(Nc1cccc2nncnc12)C1CC2NCCC21 + ClCl (chlorine) -> O=C(Nc1cccc2nnc(Cl)nc12)C1CC2NCCC21 + Cl (hydrogen chloride)	chlorination of the aromatic ring	-119
O=C(Nc1cccc2nncnc12)C1CC2NCCC21 + ClCl (chlorine) -> O=C(Nc1cccc2nncnc12)C1CC2NC(Cl)CC21 + Cl (hydrogen chloride)	chlorination of a saturated carbon	-150
O=C(Nc1cccc2nncnc12)C1CC2NCCC21 + O[N+](=O)[O-] (nitric acid) -> O=C(Nc1ccc([N+](=O)[O-])c2nncnc12)C1CC2NCCC21 + O (water)	nitration of the aromatic ring with nitric acid	-89
O=C(Nc1cccc2nncnc12)C1CC2NCCC21 + ClCl (chlorine) -> O=C(Nc1ccc(Cl)c2nncnc12)C1CC2NCCC21 + Cl (hydrogen chloride)	chlorination of the aromatic ring	-108
O=C(Nc1ccccc1)C(=O)C1(Sc2cnns2)CC1 + CN (methylamine) -> CN=C(C(=O)Nc1ccccc1)C1(Sc2cnns2)CC1 + O (water)	imine formation with methylamine	-17
O=C(Nc1ccccc1)C(=O)C1(Sc2cnns2)CC1 + C#N (hydrogen cyanide) -> N#CC(O)(C(=O)Nc1ccccc1)C1(Sc2cnns2)CC1	addition of hydrogen cyanide to the carbonyl group	-59
O=C(Nc1ccccc1)C(=O)C1(Sc2cnns2)CC1 + O (water) -> O=C(Nc1ccccc1)C(O)(O)C1(Sc2cnns2)CC1	hydration of the carbonyl group	-36
O=C(Nc1ccccc1)C(=O)C1(Sc2cnns2)CC1 + ClCl (chlorine) -> O=C(Nc1ccccc1)C(=O)C1(Sc2snnc2Cl)CC1 + Cl (hydrogen chloride)	chlorination of the aromatic ring	-110
O=C(Nc1ccccc1)C(=O)C1(Sc2cnns2)CC1 + C (methane) -> CC1(Sc2cnns2)CC1 + O=CC(=O)Nc1ccccc1	exchange of groups with methane	33
O=C(Nc1ccccc1)C(=O)C1(Sc2cnns2)CC1 + OO (hydrogen peroxide) -> O=C(Nc1ccccc1)C(=O)C1(S(=O)c2cnns2)CC1 + O (water)	oxidation of the sulfur atom with hydrogen peroxide	-210
O=C(Nc1ccccc1)C(=O)C1(Sc2cnns2)CC1 + ClCl (chlorine) -> O=C(Nc1ccccc1)C(=O)C1(Sc2cnns2)CC1Cl + Cl (hydrogen chloride)	chlorination of a saturated carbon	-108
O=C(Nc1ccccc1)C(=O)C1(Sc2cnns2)CC1 + C (methane) -> CC(=O)Nc1ccccc1 (acetamidobenzene) + O=CC1(Sc2cnns2)CC1	exchange of groups with methane	20